Proton affinities, calculated (isolated molecules, 298.15 K, machine-learned potential, ±0.02 eV)

**CC(=O)OC(N)C(=O)NCN(C)C**

ion formed: atom | proton affinity (eV)
- CC(=O)OC(N)C(=O)NC[NH+](C)C: N | 10.317
- CC(=O)OC([NH3+])C(=O)NCN(C)C: N | 9.469

**CC(=O)OC(N)C(=O)NCO**

- CC(=O)OC(N)C(=[OH+])NCO: O | 9.369
- CC(=O)OC([NH3+])C(=O)NCO: N | 9.369